Tautomeric equilibria, computed (isolated molecules, 298.15 K, ±3 kJ/mol)

| tautomer A | tautomer B | ΔH (A to B) (kJ/mol) | ΔG (A to B) (kJ/mol) |
| --- | --- | --- | --- |
| OC(=NC1CSCN1)NC1OCCS1 | O=C(NC1CSCN1)NC1OCCS1 | -47.9 | -48.9 |
| OC(=NC1OCCS1)NC1CSCN1 | O=C(NC1CSCN1)NC1OCCS1 | -58.8 | -60.2 |